Bond lengths and angles, computed (isolated molecules, atoms numbered as in the SMILES, hydrogens last)

CC(C)(C)[C@@H]1N[C@H]2CCN[C@@]21C:

| bond | length (Å) |
| --- | --- |
| C1-C2 | 1.527 |
| C2-C3 | 1.528 |
| C2-C4 | 1.529 |
| C2-C5 | 1.527 |
| C5-N6 | 1.526 |
| N6-C7 | 1.505 |
| C7-C8 | 1.512 |
| C8-C9 | 1.578 |
| C9-N10 | 1.521 |
| N10-C11 | 1.460 |
| C11-C12 | 1.530 |
| C11-C5 | 1.575 |
| C11-C7 | 1.496 |

| angle | value (degrees) |
| --- | --- |
| C1-C2-C3 | 108.8 |
| C1-C2-C4 | 109.1 |
| C1-C2-C5 | 114.4 |
| C3-C2-C4 | 109.9 |
| C3-C2-C5 | 107.7 |
| C4-C2-C5 | 106.9 |
| C2-C5-N6 | 115.4 |
| C2-C5-C11 | 122.5 |
| N6-C5-C11 | 88.5 |
| C5-N6-C7 | 86.0 |
| N6-C7-C8 | 142.9 |
| N6-C7-C11 | 92.3 |
| C8-C7-C11 | 103.2 |
| C7-C8-C9 | 95.5 |

CCC/N=C/CCc1ccccc1:

| bond | length (Å) |
| --- | --- |
| C1-C2 | 1.521 |
| C2-C3 | 1.523 |
| C3-N4 | 1.452 |
| N4=C5 | 1.267 |
| C5-C6 | 1.495 |
| C6-C7 | 1.534 |
| C7-C8 | 1.506 |
| C8:C9 | 1.393 |
| C9:C10 | 1.392 |
| C10:C11 | 1.389 |
| C11:C12 | 1.392 |
| C12:C13 | 1.389 |
| C13:C8 | 1.396 |

| angle | value (degrees) |
| --- | --- |
| C1-C2-C3 | 112.5 |
| C2-C3-N4 | 110.3 |
| C3-N4-C5 | 117.4 |
| N4-C5-C6 | 122.2 |
| C5-C6-C7 | 111.7 |
| C6-C7-C8 | 112.9 |
| C7-C8-C9 | 121.0 |
| C7-C8-C13 | 120.6 |
| C9-C8-C13 | 118.4 |
| C8-C9-C10 | 121.0 |
| C9-C10-C11 | 120.1 |
| C10-C11-C12 | 119.5 |
| C11-C12-C13 | 120.2 |
| C12-C13-C8 | 120.8 |

CCC/N=C\CCc1ccccc1:

| bond | length (Å) |
| --- | --- |
| C1-C2 | 1.521 |
| C2-C3 | 1.519 |
| C3-N4 | 1.462 |
| N4=C5 | 1.270 |
| C5-C6 | 1.504 |
| C6-C7 | 1.539 |
| C7-C8 | 1.504 |
| C8:C9 | 1.394 |
| C9:C10 | 1.391 |
| C10:C11 | 1.390 |
| C11:C12 | 1.391 |
| C12:C13 | 1.390 |
| C13:C8 | 1.396 |

| angle | value (degrees) |
| --- | --- |
| C1-C2-C3 | 112.1 |
| C2-C3-N4 | 109.9 |
| C3-N4-C5 | 119.2 |
| N4-C5-C6 | 129.1 |
| C5-C6-C7 | 111.1 |
| C6-C7-C8 | 111.9 |
| C7-C8-C9 | 121.1 |
| C7-C8-C13 | 120.2 |
| C9-C8-C13 | 118.6 |
| C8-C9-C10 | 120.8 |
| C9-C10-C11 | 120.1 |
| C10-C11-C12 | 119.6 |
| C11-C12-C13 | 120.0 |
| C12-C13-C8 | 120.8 |

C=C[C@@]1([C@@H](O)c2nonc2S(=O)(=O)NC)C[C@@H](O)N1C(F)F:

| bond | length (Å) |
| --- | --- |
| C1=C2 | 1.333 |
| C2-C3 | 1.499 |
| C3-C4 | 1.546 |
| C4-O5 | 1.403 |
| C4-C6 | 1.508 |
| C6:N7 | 1.306 |
| N7:O8 | 1.367 |
| O8:N9 | 1.355 |
| N9:C10 | 1.305 |
| C10-S11 | 1.775 |
| S11=O12 | 1.416 |
| S11=O13 | 1.429 |
| S11-N14 | 1.609 |
| N14-C15 | 1.463 |
| C3-C16 | 1.548 |
| C16-C17 | 1.528 |
| C17-O18 | 1.393 |
| C17-N19 | 1.469 |
| N19-C20 | 1.399 |
| C20-F21 | 1.376 |
| C20-F22 | 1.359 |
| N19-C3 | 1.487 |
| C10:C6 | 1.433 |

| angle | value (degrees) |
| --- | --- |
| C1-C2-C3 | 125.1 |
| C2-C3-C4 | 112.6 |
| C2-C3-C16 | 118.3 |
| C2-C3-N19 | 110.8 |
| C4-C3-C16 | 112.2 |
| C4-C3-N19 | 112.6 |
| C16-C3-N19 | 87.9 |
| C3-C4-O5 | 112.4 |
| C3-C4-C6 | 111.8 |
| O5-C4-C6 | 113.1 |
| C4-C6-N7 | 119.0 |
| C4-C6-C10 | 134.0 |
| N7-C6-C10 | 107.0 |
| C6-N7-O8 | 106.9 |